Relaxed molecules: calculated positions (Å); atoms in no particular order

atom x y z
C1 0.684 0.193 -1.831
H2 2.077 -1.002 0.212
C3 -2.506 -1.838 1.231
H4 -0.659 2.232 -0.571
C5 1.855 0.050 0.380
H6 1.506 0.785 -2.233
Cl7 -1.957 -2.763 2.668
H8 -0.231 0.471 -2.351
H9 2.680 0.647 -0.010
H10 1.081 2.538 -0.471
C11 -0.545 -0.361 0.214
C12 -1.437 -1.031 0.674
H13 1.779 0.219 1.452
H14 0.887 -0.859 -2.026
H15 -2.865 -2.570 0.514
H16 0.166 2.132 0.988
H17 -3.336 -1.222 1.562
C18 0.555 0.449 -0.326
C19 0.264 1.932 -0.077

SMILES: CC(C)(C)C#CCCl

atom x y z
H1 -1.516 -2.890 3.399
C2 0.608 0.803 -0.599
C3 0.520 2.051 -1.415
C4 -0.310 0.424 0.297
H5 -2.103 -0.604 2.226
C6 0.464 1.757 -2.913
C7 -0.899 -2.414 2.652
H8 1.475 0.169 -0.771
H9 1.344 1.199 -3.231
H10 0.760 -3.852 2.507
C11 0.280 -2.936 2.206
H12 1.391 2.679 -1.210
H13 -0.415 1.161 -3.154
H14 -0.361 2.620 -1.112
C15 -0.274 -0.784 1.104
H16 0.422 2.679 -3.491
H17 -1.177 1.055 0.464
S18 1.009 -1.935 1.020
C19 -1.215 -1.183 2.021

SMILES: CC/C=C/c1cccs1

atom x y z
H1 -1.708 -0.977 -1.957
H2 -1.850 -1.188 0.732
C3 -0.768 -0.489 -2.202
O4 -0.122 0.525 1.616
C5 0.731 1.656 1.758
O6 0.914 1.360 -1.426
C7 -0.803 -1.474 0.656
S8 -0.425 0.814 -1.019
H9 1.778 1.357 1.736
C10 0.064 -0.256 0.477
H11 -0.663 -2.177 -0.159
H12 -0.844 0.006 -3.167
H13 0.062 -1.192 -2.203
H14 0.551 2.398 0.980
H15 1.727 0.102 -0.367
H16 0.493 2.081 2.726
H17 -0.508 -1.950 1.589
O18 1.372 -0.594 0.229

SMILES: CO[C@](C)(O)[S@](C)=O

atom x y z
H1 -1.727 -0.096 1.898
O2 -2.465 -0.739 1.938
H3 0.230 -2.705 0.545
C4 0.582 0.538 0.986
H5 2.555 1.260 0.791
C6 -1.338 -1.303 -0.134
C7 1.600 1.394 0.279
C8 -0.011 -1.647 0.477
H9 -1.363 -0.262 -0.452
O10 -0.363 1.001 1.598
H11 0.834 2.708 -1.998
H12 2.182 0.029 -1.362
C13 -2.458 -1.551 0.883
C14 1.727 0.991 -1.163
C15 1.291 1.744 -2.172
N16 0.847 -0.833 0.949
H17 1.395 1.417 -3.196
H18 -1.534 -1.954 -0.981
H19 1.287 2.431 0.374
O20 -3.269 -2.423 0.741

SMILES: C=CCC(=O)/N=C\CC(=O)O

atom x y z
C1 -0.388 -0.974 -1.246
H2 0.472 2.732 1.079
H3 -0.004 -1.134 2.151
N4 0.132 0.166 -1.839
C5 0.252 -1.329 1.107
H6 -1.672 1.322 0.027
C7 -0.679 0.911 0.211
H8 0.182 -2.400 0.929
H9 1.726 -0.090 1.233
C10 0.153 1.269 -1.017
O11 0.687 2.323 -1.251
H12 -1.749 -0.996 0.408
S13 -0.020 1.663 1.722
H14 0.567 0.154 -2.748
O15 -0.488 -2.048 -1.777
O16 1.581 -0.949 0.821
C17 -0.749 -0.623 0.191

SMILES: O=C1NC(=O)[C@@H](CO)[C@H]1S

atom x y z
C1 2.552 0.985 -0.426
C2 3.420 -0.902 -2.157
C3 -2.472 -0.469 -0.788
H4 3.793 -1.644 -2.851
C5 -3.399 0.751 1.199
H6 -2.792 0.134 1.855
N7 4.223 0.140 -1.931
H8 1.568 -1.933 -1.793
H9 -1.932 -2.476 -0.339
C10 1.719 -0.103 -0.677
C11 0.376 -0.194 0.005
C12 -1.626 -1.470 -0.059
C13 0.525 -0.204 1.500
C14 3.776 1.062 -1.073
C15 2.172 -1.070 -1.565
H16 4.435 1.902 -0.892
H17 2.255 1.759 0.268
H18 -3.813 1.144 -0.891
H19 -1.717 -1.379 1.024
C20 0.067 0.767 2.289
H21 -0.215 0.684 -0.282
C22 -3.241 0.481 -0.255
H23 -0.459 1.621 1.881
F24 -3.079 2.055 1.446
F25 -4.701 0.600 1.561
H26 -2.426 -0.544 -1.868
O27 -0.266 -1.376 -0.454
H28 1.048 -1.059 1.913
H29 0.212 0.738 3.359

SMILES: C=C[C@H](OC/C=C\C(F)F)c1ccncc1